## Geometry (computed, gas phase, Å, at the energy minimum)

### CN(C)[C@@H]1NC(=O)[C@H]1[Si](C)(C)C, C8H18N2OSi

30
C8H18N2OSi
C 2.85 -1.38 0.17
N 1.57 -1.74 0.74
C 1.47 -1.27 2.11
C 0.43 -1.32 -0.02
N 0.40 -1.83 -1.39
C 0.26 -0.60 -1.98
O 0.08 -0.26 -3.13
C 0.33 0.13 -0.63
Si -1.20 1.15 -0.25
C -2.70 0.12 -0.67
C -1.19 1.58 1.57
C -1.15 2.69 -1.30
H 3.07 -0.31 0.24
H 3.64 -1.92 0.70
H 2.88 -1.68 -0.88
H 2.28 -1.70 2.70
H 1.53 -0.18 2.19
H 0.52 -1.60 2.55
H -0.46 -1.60 0.55
H 0.20 -2.75 -1.74
H 1.25 0.71 -0.52
H -2.73 -0.80 -0.08
H -3.61 0.67 -0.46
H -2.70 -0.15 -1.72
H -0.30 2.15 1.84
H -2.06 2.18 1.83
H -1.22 0.68 2.19
H -0.29 3.31 -1.06
H -2.05 3.29 -1.16
H -1.08 2.41 -2.36

Rotational constants (GHz): 1.054, 0.638, 0.491

### C[C@@H](C#N)Cc1ccncc1, C9H10N2

21
C9H10N2
C 2.96 -0.83 -0.27
C 1.54 -0.33 -0.54
C 0.94 -1.09 -1.65
N 0.47 -1.73 -2.49
C 0.65 -0.44 0.71
C -0.70 0.19 0.53
C -1.77 -0.53 0.00
C -2.99 0.11 -0.18
N -3.21 1.39 0.12
C -2.18 2.07 0.62
C -0.92 1.52 0.84
H 3.41 -0.23 0.52
H 3.57 -0.76 -1.16
H 2.94 -1.87 0.05
H 1.57 0.71 -0.86
H 0.55 -1.49 0.98
H 1.18 0.07 1.53
H -1.66 -1.58 -0.27
H -3.83 -0.44 -0.59
H -2.37 3.11 0.86
H -0.13 2.13 1.26

Rotational constants (GHz): 2.254, 0.705, 0.589